Reaction thermochemistry, computed (gas phase, 298.15 K, ±2 kJ/mol):

| reaction | type | reaction enthalpy (kJ/mol) |
| --- | --- | --- |
| CC1CC1Br + ClCl (chlorine) -> ClCC1CC1Br + Cl (hydrogen chloride) | chlorination of a saturated carbon | -116 |
| CC1CC1Br + N (ammonia) -> CC1CC1N + Br (hydrogen bromide) | exchange of bromine for amino | 10 |
| CC1CC1CCO + [H][H] (hydrogen) -> CCC(C)CCO | opening of the three-membered ring with hydrogen | -142 |
| CC1CC1CCO + ClCl (chlorine) -> CC1C(Cl)C1CCO + Cl (hydrogen chloride) | chlorination of a saturated carbon | -117 |
| CCC1CC1C(C)(C)C + ClCl (chlorine) -> CC(Cl)C1CC1C(C)(C)C + Cl (hydrogen chloride) | chlorination of a saturated carbon | -136 |
| CCC1CC1C(C)(C)C + C (methane) -> CC(C)C (isobutane) + CCC1CC1C | exchange of groups with methane | 20 |
| CCC1CC1CCO + [H][H] (hydrogen) -> CCC(C)CCCO | opening of the three-membered ring with hydrogen | -140 |
| CCC1CC1CCO + ClCl (chlorine) -> CCC1(Cl)CC1CCO + Cl (hydrogen chloride) | chlorination of a saturated carbon | -128 |